# Isomers, calculated (isolated molecules, 298.15 K, from a machine-learned potential, ±0.2 kcal/mol)

## C10H12N2O

isomer                 enthalpy above the lowest of these (kcal/mol)
C=CCC/C(=N\O)c1ccncc1  0.0
C=CCC/C(=N/O)c1ccncc1  1.7

## C10H17BO2

isomer                              enthalpy above the lowest of these (kcal/mol)
CC(C)(C)[C@H]1C=C[C@@H](B(O)O)C=C1  0.0
CC(C)(C)[C@H]1C=C[C@H](B(O)O)C=C1   0.9

## C15H24N2O2S2Si

isomer                                                        enthalpy above the lowest of these (kcal/mol)
C[Si](C)(C)[C@@H]1CC[C@H](OC(=O)[C@@H]2CC[C@@H]2Cc2csnn2)S1   0.0
C[Si](C)(C)[C@@H]1CC[C@@H](OC(=O)[C@@H]2CC[C@H]2Cc2csnn2)S1   0.2
C[Si](C)(C)[C@@H]1CC[C@@H](OC(=O)[C@@H]2CC[C@@H]2Cc2csnn2)S1  0.9
C[Si](C)(C)[C@@H]1CC[C@@H](OC(=O)[C@H]2CC[C@H]2Cc2csnn2)S1    2.5

## C8H13NO

isomer                      enthalpy above the lowest of these (kcal/mol)
C=C[C@@H]1CCC[C@H]1C(N)=O   0.0
C=C[C@@H]1CCC[C@@H]1C(N)=O  1.7

## C16H28N2S2Si

isomer                                          enthalpy above the lowest of these (kcal/mol)
CC[C@@H](S[C@H]1CCCCc2nc(SC)cnc21)[Si](C)(C)C   0.0
CC[C@@H](S[C@@H]1CCCCc2nc(SC)cnc21)[Si](C)(C)C  3.2

## C6H12FO4P

isomer                           enthalpy above the lowest of these (kcal/mol)
O=P(O)(O)O[C@@H]1CCC[C@H](F)C1   0.0
O=P(O)(O)O[C@@H]1CCC[C@@H](F)C1  1.7

## C6H13NO2S

isomer                 enthalpy above the lowest of these (kcal/mol)
CN(C)C/C=C/S(C)(=O)=O  0.0
CN(C)C/C=C\S(C)(=O)=O  2.4

## C8H14O3S

isomer                       enthalpy above the lowest of these (kcal/mol)
COC(=O)[C@@H]1CSC[C@H]1CCO   0.0
COC(=O)[C@@H]1CSC[C@@H]1CCO  0.1